# Heats of reaction, calculated (isolated molecules, 298.15 K, ±3 kJ/mol)

reaction	type	reaction enthalpy (kJ/mol)	ΔG (kJ/mol)
Cc1cccc(C(=O)CO)c1 + ClCl = O=C(CO)c1cccc(CCl)c1 + Cl	chlorination of a saturated carbon	-110.9	-106.4
Cc1cccc(C(=O)CO)c1 + O[N+](=O)[O-] = Cc1cc(C(=O)CO)cc([N+](=O)[O-])c1 + O	nitration of the aromatic ring with nitric acid	-120.4	-114.6
Cc1cccc(C(=O)CO)c1 + ClCl = Cc1ccc(Cl)c(C(=O)CO)c1 + Cl	chlorination of the aromatic ring	-104.9	-101.1
Cc1cccc(C(=O)CO)c1 = Cc1cccc(C(=O)C=O)c1 + [H][H]	loss of hydrogen from the alcohol	105.9	67.6
Cc1cccc(C(=O)CO)c1 + CN = CN=C(CO)c1cccc(C)c1 + O	imine formation with methylamine	-1.0	4.1
Cc1cccc(C(=O)CO)c1 + O[N+](=O)[O-] = Cc1cccc(C(=O)CO)c1[N+](=O)[O-] + O	nitration of the aromatic ring with nitric acid	-94.5	-86.4
Cc1cccc(C(=O)CO)c1 + C#N = Cc1cccc(C(O)(C#N)CO)c1	addition of hydrogen cyanide to the carbonyl group	-35.2	12.3
Cc1cccc(C(=O)CO)c1 + C = CCO + Cc1cccc(C=O)c1	exchange of groups with methane	41.1	30.5
Cc1cccc(C(=O)CS(C)(=O)=O)c1 + ClCl = Cc1cccc(C(=O)C(Cl)S(C)(=O)=O)c1 + Cl	chlorination of a saturated carbon	-93.3	-90.4
Cc1cccc(C(=O)CS(C)(=O)=O)c1 + NO = Cc1cccc(C(CS(C)(=O)=O)=NO)c1 + O	oxime formation	-45.9	-36.9
Cc1cccc(C(=O)CS(C)(=O)=O)c1 + O = Cc1cccc(C(O)(O)CS(C)(=O)=O)c1	hydration of the carbonyl group	-30.8	20.3
Cc1cccc(C(=O)CS(C)(=O)=O)c1 + CO = COC(O)(CS(C)(=O)=O)c1cccc(C)c1	addition of methanol to the carbonyl group	-49.8	6.9
Cc1cccc(C(=O)CS(C)(=O)=O)c1 + ClCl = Cc1cc(C(=O)CS(C)(=O)=O)ccc1Cl + Cl	chlorination of the aromatic ring	-125.7	-120.5
Cc1cccc(C(=O)CS(C)(=O)=O)c1 + O[N+](=O)[O-] = Cc1cc(C(=O)CS(C)(=O)=O)cc([N+](=O)[O-])c1 + O	nitration of the aromatic ring with nitric acid	-122.2	-115.5
Cc1cccc(C(=O)CS(C)(=O)=O)c1 + CN = CN=C(CS(C)(=O)=O)c1cccc(C)c1 + O	imine formation with methylamine	-5.0	0.8
Cc1cccc(C(=O)CS(C)(=O)=O)c1 + ClCl = Cc1cccc(C(=O)CS(C)(=O)=O)c1Cl + Cl	chlorination of the aromatic ring	-109.0	-104.0
Cc1cccc(C(=O)CS)c1 + O = Cc1cccc(C(O)(O)CS)c1	hydration of the carbonyl group	-29.6	21.1
Cc1cccc(C(=O)CS)c1 + C = Cc1cccc(C)c1 + O=CCS	exchange of groups with methane	41.9	28.1
Cc1cccc(C(=O)CS)c1 + C#N = Cc1cccc(C(O)(C#N)CS)c1	addition of hydrogen cyanide to the carbonyl group	-46.3	2.9
Cc1cccc(C(=O)CS)c1 + O[N+](=O)[O-] = Cc1cccc(C(=O)CS)c1[N+](=O)[O-] + O	nitration of the aromatic ring with nitric acid	-99.8	-91.2
Cc1cccc(C(=O)CS)c1 + [H][H] = Cc1cccc(C(O)CS)c1	hydrogenation of the C=O bond	-63.2	-25.9
Cc1cccc(C(=O)CS)c1 + NO = Cc1cccc(C(CS)=NO)c1 + O	oxime formation	-45.3	-37.8
Cc1cccc(C(=O)CS)c1 + ClCl = Cc1cc(C(=O)CS)ccc1Cl + Cl	chlorination of the aromatic ring	-126.1	-121.5
Cc1cccc(C(=O)CS)c1 + CN = CN=C(CS)c1cccc(C)c1 + O	imine formation with methylamine	-1.2	5.5
N#CCC(=O)c1cccc(C#N)c1 + ClCl = N#CCC(=O)c1cccc(C#N)c1Cl + Cl	chlorination of the aromatic ring	-99.9	-97.1
N#CCC(=O)c1cccc(C#N)c1 + O = N#CCC(=O)c1cccc(C(N)=O)c1	addition of water to the C≡N bond	-83.7	-35.4
N#CCC(=O)c1cccc(C#N)c1 + O[N+](=O)[O-] = N#CCC(=O)c1ccc([N+](=O)[O-])c(C#N)c1 + O	nitration of the aromatic ring with nitric acid	-89.9	-83.6
N#CCC(=O)c1cccc(C#N)c1 + ClCl = N#CCC(=O)c1ccc(Cl)c(C#N)c1 + Cl	chlorination of the aromatic ring	-112.8	-110.5
N#CCC(=O)c1cccc(C#N)c1 + ClCl = N#Cc1cccc(C(=O)C(Cl)C#N)c1 + Cl	chlorination of a saturated carbon	-86.5	-83.5
N#CCC(=O)c1cccc(C#N)c1 + [H][H] = N#CCC(O)c1cccc(C#N)c1	hydrogenation of the C=O bond	-71.0	-34.5
N#CCC(=O)c1cccc(C#N)c1 + NO = N#CCC(=NO)c1cccc(C#N)c1 + O	oxime formation	-48.5	-41.3
N#CCC(=O)c1cccc(C#N)c1 + C#N = N#CCC(O)(C#N)c1cccc(C#N)c1	addition of hydrogen cyanide to the carbonyl group	-35.6	11.6